# Calculated geometry (isolated molecules, Å, at the energy minimum)

## CCS(=O)(=O)NCC=O, C4H9NO3S

Rotational constants (GHz): 2.393, 0.862, 0.802

18
C4H9NO3S
C -1.2765 2.0967 0.6344
C -1.7510 0.7082 0.2498
S -0.7016 -0.5747 0.8697
O -1.2477 -1.8169 0.4149
O -0.4632 -0.3318 2.2565
N 0.7229 -0.3044 0.1049
C 1.0772 -1.0829 -1.0610
C 2.5563 -1.3531 -1.0649
O 3.2932 -1.0091 -0.1749
H -1.2268 2.1954 1.7158
H -0.2897 2.2950 0.2218
H -1.9686 2.8416 0.2471
H -1.8001 0.5620 -0.8289
H -2.7300 0.4750 0.6682
H 1.4871 -0.2021 0.7637
H 0.5542 -2.0433 -1.0809
H 0.8304 -0.5609 -1.9904
H 2.9340 -1.8946 -1.9459

## CCS(=O)(=O)NCN(C)C, C5H14N2O2S

Rotational constants (GHz): 1.801, 0.802, 0.687

24
C5H14N2O2S
C -0.1459 0.4967 2.8016
C 0.3810 1.3253 1.6455
S 1.7867 0.5964 0.8609
O 2.2164 1.4996 -0.1615
O 2.6998 0.1351 1.8615
N 1.1681 -0.7691 0.1726
C 0.6886 -0.6926 -1.1999
N -0.6503 -0.1474 -1.2337
C -0.9977 0.2510 -2.5863
C -1.6183 -1.0944 -0.7084
H 0.6211 0.3639 3.5604
H -0.4667 -0.4849 2.4589
H -1.0002 0.9990 3.2514
H -0.3491 1.4564 0.8476
H 0.7367 2.3043 1.9668
H 1.7677 -1.5515 0.3887
H 1.3311 -0.0484 -1.7998
H 0.7315 -1.7139 -1.6067
H -1.0023 -0.5978 -3.2868
H -0.2870 0.9936 -2.9433
H -1.9915 0.6941 -2.5865
H -1.3349 -1.3843 0.3007
H -2.6016 -0.6294 -0.6753
H -1.6832 -2.0019 -1.3282

## CCS(=O)(=O)NCNC(C)=O, C5H12N2O3S

Rotational constants (GHz): 2.011, 0.564, 0.532

23
C5H12N2O3S
C 0.1854 -0.0452 3.3529
C -1.1405 -0.2341 2.6407
S -0.9534 -0.5500 0.9104
O -0.0147 -1.6252 0.7607
O -2.2619 -0.6337 0.3432
N -0.2326 0.8140 0.3441
C 1.0763 0.6794 -0.2875
N 1.0634 -0.0366 -1.5390
C 0.3671 0.5056 -2.5827
C 0.1683 -0.3926 -3.7725
O -0.0710 1.6426 -2.5244
H 0.7153 0.8187 2.9569
H 0.0111 0.1202 4.4141
H 0.8119 -0.9265 3.2384
H -1.7862 0.6391 2.7161
H -1.6875 -1.1017 3.0099
H -0.8763 1.3453 -0.2313
H 1.4338 1.6880 -0.4700
H 1.7465 0.1690 0.3945
H 1.1424 -1.0388 -1.4907
H -0.7163 -1.0059 -3.6011
H -0.0002 0.2194 -4.6520
H 1.0193 -1.0510 -3.9307

## CCS(=O)(=O)NCO, C3H9NO3S

Rotational constants (GHz): 3.036, 1.262, 1.130

17
C3H9NO3S
C -2.0688 -0.1999 1.1304
C -1.0815 -1.0540 0.3582
S 0.5963 -0.5444 0.5877
O 0.8383 -0.3623 1.9829
O 1.4098 -1.4339 -0.1926
N 0.6425 0.9479 -0.1000
C 1.1512 1.0363 -1.4621
O 2.5280 0.8258 -1.5757
H -2.0397 0.8314 0.7858
H -1.8396 -0.2196 2.1927
H -3.0760 -0.5846 0.9836
H -1.0870 -2.0934 0.6862
H -1.2571 -1.0365 -0.7170
H 1.0546 1.6074 0.5469
H 0.9555 2.0432 -1.8182
H 0.5844 0.3268 -2.0664
H 2.6890 -0.0900 -1.3224

## CN(C)CNS(=O)(=O)CBr, C4H11BrN2O2S

Rotational constants (GHz): 1.417, 0.440, 0.377

21
C4H11BrN2O2S
C -2.5476 0.0712 -0.4483
N -1.3486 -0.4755 -1.0578
C -0.8337 0.4071 -2.0934
C -0.3551 -0.8248 -0.0891
N 0.1505 0.3108 0.7119
S 1.7043 0.7356 0.7228
O 1.8115 1.9476 1.4598
O 2.2042 0.6045 -0.6076
C 2.5733 -0.5325 1.6313
Br 1.8626 -0.7831 3.4007
H -2.9156 -0.6122 0.3169
H -3.3185 0.1785 -1.2087
H -2.3802 1.0570 0.0066
H 0.0489 -0.0375 -2.5483
H -1.5981 0.5336 -2.8576
H -0.5577 1.3946 -1.7047
H 0.4985 -1.2572 -0.6075
H -0.7745 -1.5622 0.5949
H -0.3231 0.5322 1.5741
H 2.4897 -1.4692 1.0903
H 3.6092 -0.2183 1.7136

## CN(C)CNS(=O)(=O)CC(F)(F)F, C5H11F3N2O2S

Rotational constants (GHz): 0.929, 0.573, 0.429

24
C5H11F3N2O2S
C 0.8681 1.4877 2.1118
N 0.7017 0.7558 0.8650
C 1.9942 0.3130 0.3645
C 0.0246 1.5963 -0.1077
N -0.5094 0.8730 -1.2429
S -1.8423 -0.0394 -1.0990
O -2.7186 0.6491 -0.2113
O -2.2262 -0.4199 -2.4142
C -1.3748 -1.5184 -0.2111
C -0.5941 -2.5313 -1.0109
F -0.0838 -3.4563 -0.1883
F 0.4415 -1.9742 -1.6613
F -1.3364 -3.1630 -1.9103
H 1.3559 0.8461 2.8426
H -0.1062 1.7781 2.5001
H 1.4816 2.3920 1.9872
H 2.4632 -0.3390 1.0985
H 2.6689 1.1593 0.1672
H 1.8689 -0.2558 -0.5543
H 0.6928 2.3690 -0.5124
H -0.8119 2.0864 0.3836
H 0.1219 0.5574 -1.9624
H -0.7787 -1.1881 0.6385
H -2.3011 -1.9778 0.1270